Enthalpies of isomers of C9H15O2P, calculated (isolated molecules, 298.15 K, from a machine-learned potential, ±0.02 eV)

isomer: enthalpy above the lowest of these (eV)
- CP(C)C(=O)CC(=O)C1CCC1: 0.000
- C=CO[C@@H](/C=C/P(C)C)C(C)=O: 0.551
- C=C[C@@H](O/C=C/P(C)C)[C@H]1CO1: 1.801